Proton affinities (calculated, isolated molecules, 298.15 K, ±2 kJ/mol)

CC(C)c1cccc(C(=O)O)c1:

ion formed: atom, proton affinity (kJ/mol)
CC(C)c1cccc(C(O)=[OH+])c1: O, 837

C=CCC=CC=NBr:

C=CCC=CC=[NH+]Br: N, 891